**Calculated isomers of C11H15NO2 (isolated molecules, 298.15 K, from a machine-learned potential, ±1 kJ/mol)**

{"isomer": "COCC/C(O)=C/c1ccc(N)cc1", "enthalpy_above_the_lowest_of_these_kj_per_mol": 0}
{"isomer": "COCC/C(O)=C\\c1ccc(N)cc1", "enthalpy_above_the_lowest_of_these_kj_per_mol": 10}